**Computed proton affinities (gas phase, 298.15 K, machine-learned potential, ±0.02 eV)**

C#CCO[SiH3]:

ion formed       atom  proton affinity (eV)
C#CC[OH+][SiH3]  O     8.092

NCOCO:

ion formed  atom  proton affinity (eV)
[NH3+]COCO  N     9.428

NCC1CCNCC1N:

ion formed        atom  proton affinity (eV)
NCC1CC[NH2+]CC1N  N     10.339
NCC1CCNCC1[NH3+]  N     10.309
NC1CNCCC1C[NH3+]  N     10.280

C#Cc1ncccn1:

ion formed       atom  proton affinity (eV)
C#Cc1nccc[nH+]1  N     9.273

CC(=O)Oc1cccc(CCCO)c1:

ion formed                  atom  proton affinity (eV)
CC(=O)Oc1cccc(CCC[OH2+])c1  O     9.300
CC(=[OH+])Oc1cccc(CCCO)c1   O     8.733
CC(=O)[OH+]c1cccc(CCCO)c1   O     8.027

CC(N)(C#N)CC(=O)O:

ion formed              atom  proton affinity (eV)
CC([NH3+])(C#N)CC(=O)O  N     9.124
CC(N)(C#[NH+])CC(=O)O   N     8.474

CC(=O)Nc1ncc(N)cn1:

ion formed               atom  proton affinity (eV)
CC(=[OH+])Nc1ncc(N)cn1   O     9.906
CC(=O)Nc1ncc([NH3+])cn1  N     8.638

CNc1cc(CSc2cccc(Cl)c2)c(CCO)cn1:

ion formed                            atom  proton affinity (eV)
CNc1cc(CSc2cccc(Cl)c2)c(CCO)c[nH+]1   N     10.310
C[NH2+]c1cc(CSc2cccc(Cl)c2)c(CCO)cn1  N     9.794
CNc1cc(C[SH+]c2cccc(Cl)c2)c(CCO)cn1   S     8.962

CSN1CCC(F)CC1=O:

ion formed           atom  proton affinity (eV)
CSN1CCC(F)CC1=[OH+]  O     9.452

C=COCC=CC(F)(F)F:

ion formed            atom  proton affinity (eV)
C=C[OH+]CC=CC(F)(F)F  O     7.876